**Bond dissociation enthalpies (computed, gas phase, 298.15 K, machine-learned potential, ±2 kJ/mol)**

**NCc1cnc[nH]1**

| bond | radicals formed | bond dissociation enthalpy (kJ/mol) |
| --- | --- | --- |
| C-N | [NH2] + [CH2]c1cnc[nH]1 | 306.5 |
| C-H | N[CH]c1cnc[nH]1 + [H] | 351.1 |
| N-H | NCC1=CN=C[N]1 + [H] | 396.1 |
| N-H | [NH]Cc1cnc[nH]1 + [H] | 420.7 |
| C-C | [CH2]N + [c]1cnc[nH]1 | 439.9 |
| C-H | NCc1cn[c][nH]1 + [H] | 487.4 |
| C-H | NCc1[c]nc[nH]1 + [H] | 490.9 |

**O=C(OCF)c1cccc(S)c1**

| bond | radicals formed | bond dissociation enthalpy (kJ/mol) |
| --- | --- | --- |
| S-H | O=C(OCF)c1cccc([S])c1 + [H] | 340.1 |
| C-S | O=C(OCF)c1c[c]ccc1 + [SH] | 367.5 |
| C-O | [O]C(=O)c1cccc(S)c1 + [CH2]F | 393.0 |
| C-O | O=[C]c1cccc(S)c1 + [O]CF | 396.8 |
| C-H | O=C(O[CH]F)c1cccc(S)c1 + [H] | 423.7 |
| C-C | O=[C]OCF + Sc1c[c]ccc1 | 449.5 |
| C-H | O=C(OCF)c1c[c]cc(S)c1 + [H] | 473.4 |
| C-H | O=C(OCF)c1cc[c]c(S)c1 + [H] | 473.5 |
| C-H | O=C(OCF)c1[c]ccc(S)c1 + [H] | 479.1 |
| C-F | [CH2]OC(=O)c1cccc(S)c1 + [F] | 479.2 |
| C-H | O=C(OCF)c1[c]c(S)ccc1 + [H] | 479.6 |

**C#CCOC(=O)c1cccc(Br)c1**

| bond | radicals formed | bond dissociation enthalpy (kJ/mol) |
| --- | --- | --- |
| C-O | C#C[CH2] + [O]C(=O)c1cccc(Br)c1 | 315.0 |
| C-Br | C#CCOC(=O)c1c[c]ccc1 + [Br] | 342.2 |
| C-H | C#C[CH]OC(=O)c1cccc(Br)c1 + [H] | 366.1 |
| C-O | C#CC[O] + O=[C]c1cccc(Br)c1 | 421.6 |
| C-C | C#CCO[C]=O + Brc1c[c]ccc1 | 450.9 |
| C-H | C#CCOC(=O)c1c[c]cc(Br)c1 + [H] | 473.6 |
| C-H | C#CCOC(=O)c1cc[c]c(Br)c1 + [H] | 477.7 |
| C-H | C#CCOC(=O)c1[c]ccc(Br)c1 + [H] | 479.8 |
| C-H | C#CCOC(=O)c1[c]c(Br)ccc1 + [H] | 482.3 |
| C-C | [C]#C + [CH2]OC(=O)c1cccc(Br)c1 | 506.3 |
| C-H | [C]#CCOC(=O)c1cccc(Br)c1 + [H] | 560.2 |

**CCc1ccc2c([N+](=O)[O-])c[nH]c2c1**

| bond | radicals formed | bond dissociation enthalpy (kJ/mol) |
| --- | --- | --- |
| C-C | [CH3] + [CH2]c1ccc2c([N+](=O)[O-])c[nH]c2c1 | 323.1 |
| C-N | CCc1ccc2[c]c[nH]c2c1 + O=[N+][O-] | 340.8 |
| C-H | C[CH]c1ccc2c([N+](=O)[O-])c[nH]c2c1 + [H] | 365.0 |
| N-H | CCc1ccc2c(c1)[N]C=C2[N+](=O)[O-] + [H] | 393.4 |
| C-H | [CH2]Cc1ccc2c([N+](=O)[O-])c[nH]c2c1 + [H] | 425.4 |
| C-C | [CH2]C + O=[N+]([O-])c1c[nH]c2c[c]ccc12 | 430.1 |
| C-H | CCc1[c]cc2c([N+](=O)[O-])c[nH]c2c1 + [H] | 473.0 |
| C-H | CCc1[c]c2[nH]cc([N+](=O)[O-])c2cc1 + [H] | 476.6 |
| C-H | CCc1c[c]c2c([N+](=O)[O-])c[nH]c2c1 + [H] | 480.9 |
| C-H | CCc1ccc2c([N+](=O)[O-])[c][nH]c2c1 + [H] | 510.0 |

**CC(C)CC=CCC(C)C**

| bond | radicals formed | bond dissociation enthalpy (kJ/mol) |
| --- | --- | --- |
| C-C | C[CH]C + [CH2]C=CCC(C)C | 307.6 |
| C-H | CC(C)[CH]C=CCC(C)C + [H] | 361.5 |
| C-C | [CH3] + C[CH]CC=CCC(C)C | 371.8 |
| C-H | C[C](C)CC=CCC(C)C + [H] | 406.8 |
| C-C | [CH2]C(C)C + [CH]=CCC(C)C | 424.5 |
| C-H | [CH2]C(C)CC=CCC(C)C + [H] | 425.6 |
| C-H | CC(C)C[C]=CCC(C)C + [H] | 452.6 |

**CCC1COC(CN)C1**

| bond | radicals formed | bond dissociation enthalpy (kJ/mol) |
| --- | --- | --- |
| C-C | CCC1C[CH]OC1 + [CH2]N | 332.6 |
| C-C | [CH2]C + NCC1C[CH]CO1 | 364.5 |
| C-N | [CH2]C1CC(CC)CO1 + [NH2] | 366.7 |
| C-C | [CH3] + [CH2]C1COC(CN)C1 | 373.7 |
| C-H | CCC1COC([CH]N)C1 + [H] | 386.0 |
| C-H | CCC1CO[C](CN)C1 + [H] | 392.4 |
| C-H | CCC1[CH]OC(CN)C1 + [H] | 392.7 |
| C-H | CC[C]1COC(CN)C1 + [H] | 405.5 |
| C-H | CCC1[CH]C(CN)OC1 + [H] | 412.3 |
| C-H | C[CH]C1COC(CN)C1 + [H] | 412.7 |
| N-H | CCC1COC(C[NH])C1 + [H] | 421.2 |
| C-H | [CH2]CC1COC(CN)C1 + [H] | 425.0 |